Computed bond dissociation enthalpies (gas phase, 298.15 K, machine-learned potential, ±0.5 kcal/mol)

**CC(O)C=CC(=O)Cl**

bond  radicals formed                           bond dissociation enthalpy (kcal/mol)
C-H   CC(O)C=[C]C(=O)Cl + hydrogen atom, [H]    112.5
C-H   CC(O)[C]=CC(=O)Cl + hydrogen atom, [H]    109.0
O-H   CC([O])C=CC(=O)Cl + hydrogen atom, [H]    107.1
C-H   [CH2]C(O)C=CC(=O)Cl + hydrogen atom, [H]  102.9
C-C   C[CH]O + [CH]=CC(=O)Cl                    99.2
C-C   [CH]=CC(C)O + O=[C]Cl                     98.9
C-Cl  CC(O)C=C[C]=O + chlorine atom, [Cl]       83.8
C-O   C[CH]C=CC(=O)Cl + hydroxyl radical, [OH]  76.7
C-H   C[C](O)C=CC(=O)Cl + hydrogen atom, [H]    68.1
C-C   methyl radical, [CH3] + O=C(Cl)C=C[CH]O   67.9

**CC(O)C=CC(=O)P(C)C**

bond  radicals formed                              bond dissociation enthalpy (kcal/mol)
O-H   CC([O])C=CC(=O)P(C)C + hydrogen atom, [H]    107.1
C-H   CC(O)[C]=CC(=O)P(C)C + hydrogen atom, [H]    106.5
C-H   CC(O)C=[C]C(=O)P(C)C + hydrogen atom, [H]    106.3
C-H   [CH2]C(O)C=CC(=O)P(C)C + hydrogen atom, [H]  103.3
C-C   C[CH]O + [CH]=CC(=O)P(C)C                    97.4
C-H   [CH2]P(C)C(=O)C=CC(C)O + hydrogen atom, [H]  96.9
C-C   [CH]=CC(C)O + CP(C)[C]=O                     89.4
C-O   C[CH]C=CC(=O)P(C)C + hydroxyl radical, [OH]  77.7
C-P   C[P]C(=O)C=CC(C)O + methyl radical, [CH3]    72.6
C-C   methyl radical, [CH3] + CP(C)C(=O)C=C[CH]O   68.0
C-H   C[C](O)C=CC(=O)P(C)C + hydrogen atom, [H]    65.1
C-P   CC(O)C=C[C]=O + C[P]C                        64.0

**CCC(=O)C=CC(O)C=O**

bond  radicals formed                               bond dissociation enthalpy (kcal/mol)
O-H   CCC(=O)C=CC([O])C=O + hydrogen atom, [H]      110.0
C-H   CCC(=O)C=[C]C(O)C=O + hydrogen atom, [H]      109.8
C-H   CCC(=O)[C]=CC(O)C=O + hydrogen atom, [H]      109.7
C-H   [CH2]CC(=O)C=CC(O)C=O + hydrogen atom, [H]    101.7
C-C   CC[C]=O + [CH]=CC(O)C=O                       97.0
C-H   CCC(=O)C=CC(O)[C]=O + hydrogen atom, [H]      92.5
C-H   C[CH]C(=O)C=CC(O)C=O + hydrogen atom, [H]     90.5
C-C   ethyl radical, [CH2]C + O=[C]C=CC(O)C=O       84.8
C-C   methyl radical, [CH3] + [CH2]C(=O)C=CC(O)C=O  84.4
C-C   [CH]=CC(=O)CC + O=C[CH]O                      81.5
C-O   CCC(=O)C=C[CH]C=O + hydroxyl radical, [OH]    74.7
C-H   CCC(=O)C=C[C](O)C=O + hydrogen atom, [H]      67.0
C-C   CCC(=O)C=C[CH]O + formyl radical, [CH]=O      53.5